**Conformers (computed, gas phase, atoms numbered as in the SMILES, hydrogens last, ±0.4 kJ/mol)**

CP(C)[C@H]1C[C@](S)(CCN)[C@H]2CCCCO[C@@]2(OC(C)(C)C)S1

| conformer | shape | ΔE (kJ/mol) |
| --- | --- | --- |
| 1 | C1-P2-C4-C5 -74°; C5-C6-S7-H33 42°; C5-C6-C8-C9 179°; C6-C8-C9-N10 -174°; C8-C9-N10-H38 180°; P2 on C4 equatorial; S7 on C6 equatorial; C8 on C6 axial; C12 on C11 axial; O16 on C17 equatorial; O18 on C17 axial | 0.0 |
| 2 | C1-P2-C4-C5 168°; C5-C6-S7-H33 45°; C5-C6-C8-C9 79°; C6-C8-C9-N10 -59°; C8-C9-N10-H38 83°; P2 on C4 equatorial; S7 on C6 equatorial; C8 on C6 axial; C12 on C11 axial; O16 on C17 equatorial; O18 on C17 axial | 9.1 |
| 3 | C1-P2-C4-C5 66°; C5-C6-S7-H33 63°; C5-C6-C8-C9 170°; C6-C8-C9-N10 171°; C8-C9-N10-H38 176° | 17.5 |
| 4 | C1-P2-C4-C5 166°; C5-C6-S7-H33 72°; C5-C6-C8-C9 66°; C6-C8-C9-N10 -179°; C8-C9-N10-H38 67° | 20.2 |
| 5 | C1-P2-C4-C5 163°; C5-C6-S7-H33 -128°; C5-C6-C8-C9 52°; C6-C8-C9-N10 177°; C8-C9-N10-H38 -66° | 24.8 |

CP(C)[C@H]1C[C@](S)(CCN)[C@@H]2CCCCO[C@]2(OC(C)(C)C)S1

| conformer | shape | ΔE (kJ/mol) |
| --- | --- | --- |
| 1 | C1-P2-C4-C5 -37°; C5-C6-S7-H33 69°; C5-C6-C8-C9 78°; C6-C8-C9-N10 -58°; C8-C9-N10-H38 82° | 0.0 |
| 2 | C1-P2-C4-C5 -174°; C5-C6-S7-H33 53°; C5-C6-C8-C9 145°; C6-C8-C9-N10 172°; C8-C9-N10-H38 -59°; P2 on C4 equatorial; S7 on C6 equatorial; C8 on C6 axial; C12 on C11 equatorial; O16 on C17 axial; O18 on C17 equatorial | 5.8 |
| 3 | C1-P2-C4-C5 73°; C5-C6-S7-H33 -54°; C5-C6-C8-C9 145°; C6-C8-C9-N10 162°; C8-C9-N10-H38 58°; P2 on C4 equatorial; S7 on C6 equatorial; C8 on C6 axial; C12 on C11 equatorial; O16 on C17 axial; O18 on C17 equatorial | 8.6 |
| 4 | C1-P2-C4-C5 -40°; C5-C6-S7-H33 -88°; C5-C6-C8-C9 140°; C6-C8-C9-N10 -87°; C8-C9-N10-H38 176°; P2 on C4 equatorial; S7 on C6 equatorial; C8 on C6 axial; C12 on C11 equatorial; O16 on C17 axial; O18 on C17 equatorial | 12.6 |
| 5 | C1-P2-C4-C5 179°; C5-C6-S7-H33 -73°; C5-C6-C8-C9 -175°; C6-C8-C9-N10 -171°; C8-C9-N10-H38 177° | 15.0 |

c1ccc(N[C@H]2CCC[C@H]3C[C@H]4CCC[C@H]4[C@H]3C2)nc1

| conformer | shape | ΔE (kJ/mol) |
| --- | --- | --- |
| 1 | C3-C4-N5-C6 168°; C4-N5-C6-C7 167° | 0.0 |
| 2 | C3-C4-N5-C6 -21°; C4-N5-C6-C7 173° | 0.3 |
| 3 | C3-C4-N5-C6 -165°; C4-N5-C6-C7 70° | 3.5 |
| 4 | C3-C4-N5-C6 167°; C4-N5-C6-C7 163° | 10.7 |

c1ccc(N[C@H]2CCC[C@H]3C[C@@H]4CCC[C@H]4[C@H]3C2)nc1

| conformer | shape | ΔE (kJ/mol) |
| --- | --- | --- |
| 1 | C3-C4-N5-C6 -21°; C4-N5-C6-C7 172° | 0.0 |
| 2 | C3-C4-N5-C6 -173°; C4-N5-C6-C7 155° | 1.1 |
| 3 | C3-C4-N5-C6 25°; C4-N5-C6-C7 65° | 3.4 |
| 4 | C3-C4-N5-C6 175°; C4-N5-C6-C7 80° | 4.6 |

c1ccc(N[C@H]2CCC[C@H]3C[C@@H]4CCC[C@H]4[C@@H]3C2)nc1

| conformer | shape | ΔE (kJ/mol) |
| --- | --- | --- |
| 1 | C3-C4-N5-C6 177°; C4-N5-C6-C7 76° | 0.0 |
| 2 | C3-C4-N5-C6 -21°; C4-N5-C6-C7 167° | 0.5 |
| 3 | C3-C4-N5-C6 -24°; C4-N5-C6-C7 169° | 0.5 |
| 4 | C3-C4-N5-C6 15°; C4-N5-C6-C7 147° | 1.2 |
| 5 | C3-C4-N5-C6 -168°; C4-N5-C6-C7 151° | 1.9 |

OCC=C=COC(F)(F)F

| conformer | shape | ΔE (kJ/mol) |
| --- | --- | --- |
| 1 | H11-O1-C2-C3 52°; O1-C2-C3-C4 -1°; C4-C5-O6-C7 8°; C5-O6-C7-F8 -64° | 0.0 |
| 2 | H11-O1-C2-C3 64°; O1-C2-C3-C4 -124°; C4-C5-O6-C7 2°; C5-O6-C7-F8 -61° | 3.1 |
| 3 | H11-O1-C2-C3 64°; O1-C2-C3-C4 -123°; C4-C5-O6-C7 -170°; C5-O6-C7-F8 -60° | 3.5 |
| 4 | H11-O1-C2-C3 -173°; O1-C2-C3-C4 -133°; C4-C5-O6-C7 -176°; C5-O6-C7-F8 180° | 7.7 |
| 5 | H11-O1-C2-C3 -71°; O1-C2-C3-C4 -122°; C4-C5-O6-C7 2°; C5-O6-C7-F8 60° | 8.2 |